## Enthalpies of homolysis, computed (isolated molecules, 298.15 K, some bonds left out, ±0.6 kcal/mol)

### N#Cc1ccnc(C(F)(F)F)c1

| bond | radicals formed | enthalpy of homolysis (kcal/mol) |
| --- | --- | --- |
| C-C | [C]#N + FC(F)(F)c1c[c]ccn1 | 129.9 |
| C-C | N#Cc1c[c]ncc1 + F[C](F)F | 103.4 |
| C-F | N#Cc1ccnc([C](F)F)c1 + fluorine atom, [F] | 117.9 |
| C-H | N#Cc1[c]cnc(C(F)(F)F)c1 + hydrogen atom, [H] | 115.8 |
| C-H | N#Cc1c[c]nc(C(F)(F)F)c1 + hydrogen atom, [H] | 109.1 |
| C-H | N#Cc1[c]c(C(F)(F)F)ncc1 + hydrogen atom, [H] | 116.4 |

### NCCC(=O)ON=Cc1ccc(N)cc1

| bond | radicals formed | enthalpy of homolysis (kcal/mol) |
| --- | --- | --- |
| C-N | amino radical, [NH2] + [CH2]CC(=O)ON=Cc1ccc(N)cc1 | 87.1 |
| C-C | [CH2]N + [CH2]C(=O)ON=Cc1ccc(N)cc1 | 80.3 |
| C-C | [CH2]CN + Nc1ccc(C=NO[C]=O)cc1 | 93.0 |
| C-O | NCC[C]=O + Nc1ccc(C=N[O])cc1 | 73.0 |
| N-O | NCCC([O])=O + [N]=Cc1ccc(N)cc1 | 52.8 |
| C-C | [CH]=NOC(=O)CCN + Nc1cc[c]cc1 | 114.6 |
| C-N | NCCC(=O)ON=Cc1cc[c]cc1 + amino radical, [NH2] | 105.5 |
| N-H | [NH]CCC(=O)ON=Cc1ccc(N)cc1 + hydrogen atom, [H] | 100.9 |
| C-H | N[CH]CC(=O)ON=Cc1ccc(N)cc1 + hydrogen atom, [H] | 92.1 |
| C-H | NC[CH]C(=O)ON=Cc1ccc(N)cc1 + hydrogen atom, [H] | 96.5 |
| C-H | NCCC(=O)ON=Cc1[c]cc(N)cc1 + hydrogen atom, [H] | 113.0 |
| C-H | NCCC(=O)ON=Cc1c[c]c(N)cc1 + hydrogen atom, [H] | 113.4 |
| N-H | [NH]c1ccc(C=NOC(=O)CCN)cc1 + hydrogen atom, [H] | 90.5 |

### C1CC2NCNC2CN1

| bond | radicals formed | enthalpy of homolysis (kcal/mol) |
| --- | --- | --- |
| C-H | [CH]1CC2NCNC2CN1 + hydrogen atom, [H] | 90.4 |
| C-H | [CH]1CNCC2NCNC12 + hydrogen atom, [H] | 97.9 |
| C-H | C1C[C]2NCNC2CN1 + hydrogen atom, [H] | 90.3 |
| N-H | C1CC2[N]CNC2CN1 + hydrogen atom, [H] | 90.5 |
| C-H | [CH]1NC2CCNCC2N1 + hydrogen atom, [H] | 88.6 |
| N-H | C1CC2NC[N]C2CN1 + hydrogen atom, [H] | 90.0 |
| C-H | C1CC2NCN[C]2CN1 + hydrogen atom, [H] | 91.6 |
| C-H | [CH]1NCCC2NCNC12 + hydrogen atom, [H] | 90.0 |
| N-H | C1CC2NCNC2C[N]1 + hydrogen atom, [H] | 93.3 |

### CS(=O)(=O)c1ccnc(-c2ccccc2)n1

| bond | radicals formed | enthalpy of homolysis (kcal/mol) |
| --- | --- | --- |
| C-S | methyl radical, [CH3] + O=[S](=O)c1ccnc(-c2ccccc2)n1 | 73.1 |
| C-S | C[S](=O)=O + [c]1ccnc(-c2ccccc2)n1 | 73.9 |
| C-C | CS(=O)(=O)c1ccn[c]n1 + phenyl radical, [c]1ccccc1 | 119.0 |
| C-H | [CH2]S(=O)(=O)c1ccnc(-c2ccccc2)n1 + hydrogen atom, [H] | 104.8 |
| C-H | CS(=O)(=O)c1[c]cnc(-c2ccccc2)n1 + hydrogen atom, [H] | 117.5 |
| C-H | CS(=O)(=O)c1c[c]nc(-c2ccccc2)n1 + hydrogen atom, [H] | 106.7 |
| C-H | CS(=O)(=O)c1ccnc(-c2[c]cccc2)n1 + hydrogen atom, [H] | 113.7 |
| C-H | CS(=O)(=O)c1ccnc(-c2c[c]ccc2)n1 + hydrogen atom, [H] | 112.9 |
| C-H | CS(=O)(=O)c1ccnc(-c2cc[c]cc2)n1 + hydrogen atom, [H] | 112.9 |

### CNC(=O)C(N)c1ccc(OC)cc1

| bond | radicals formed | enthalpy of homolysis (kcal/mol) |
| --- | --- | --- |
| C-N | methyl radical, [CH3] + COc1ccc(C(N)C([NH])=O)cc1 | 96.5 |
| C-N | C[NH] + COc1ccc(C(N)[C]=O)cc1 | 98.9 |
| C-C | CN[C]=O + COc1ccc([CH]N)cc1 | 71.4 |
| C-N | CNC(=O)[CH]c1ccc(OC)cc1 + amino radical, [NH2] | 75.1 |
| C-C | CNC(=O)[CH]N + COc1cc[c]cc1 | 87.2 |
| C-O | CNC(=O)C(N)c1cc[c]cc1 + methoxy radical, C[O] | 101.8 |
| C-O | CNC(=O)C(N)c1ccc([O])cc1 + methyl radical, [CH3] | 64.2 |
| C-H | [CH2]NC(=O)C(N)c1ccc(OC)cc1 + hydrogen atom, [H] | 93.1 |
| N-H | C[N]C(=O)C(N)c1ccc(OC)cc1 + hydrogen atom, [H] | 109.3 |
| C-H | CNC(=O)[C](N)c1ccc(OC)cc1 + hydrogen atom, [H] | 76.7 |
| N-H | CNC(=O)C([NH])c1ccc(OC)cc1 + hydrogen atom, [H] | 100.6 |
| C-H | CNC(=O)C(N)c1[c]cc(OC)cc1 + hydrogen atom, [H] | 113.1 |
| C-H | CNC(=O)C(N)c1c[c]c(OC)cc1 + hydrogen atom, [H] | 112.6 |
| C-H | [CH2]Oc1ccc(C(N)C(=O)NC)cc1 + hydrogen atom, [H] | 97.5 |

### CC(C)OC(=O)CBr

| bond | radicals formed | enthalpy of homolysis (kcal/mol) |
| --- | --- | --- |
| C-C | methyl radical, [CH3] + C[CH]OC(=O)CBr | 90.2 |
| C-O | isopropyl radical, C[CH]C + [O]C(=O)CBr | 91.9 |
| C-O | CC(C)[O] + O=[C]CBr | 99.6 |
| C-C | CC(C)O[C]=O + [CH2]Br | 88.9 |
| C-Br | [CH2]C(=O)OC(C)C + bromine atom, [Br] | 63.4 |
| C-H | [CH2]C(C)OC(=O)CBr + hydrogen atom, [H] | 103.1 |
| C-H | C[C](C)OC(=O)CBr + hydrogen atom, [H] | 99.4 |
| C-H | CC(C)OC(=O)[CH]Br + hydrogen atom, [H] | 93.4 |

### c1cc2nc3c(cc2cn1)OCCC3

| bond | radicals formed | enthalpy of homolysis (kcal/mol) |
| --- | --- | --- |
| C-H | [c]1cc2nc3c(cc2cn1)OCCC3 + hydrogen atom, [H] | 109.0 |
| C-H | [c]1cncc2cc3c(nc12)CCCO3 + hydrogen atom, [H] | 115.1 |
| C-H | [c]1c2c(nc3ccncc13)CCCO2 + hydrogen atom, [H] | 115.0 |
| C-H | [c]1nccc2nc3c(cc12)OCCC3 + hydrogen atom, [H] | 105.8 |
| C-H | [CH]1CCc2nc3ccncc3cc2O1 + hydrogen atom, [H] | 95.7 |
| C-H | [CH]1COc2cc3cnccc3nc2C1 + hydrogen atom, [H] | 100.2 |
| C-H | [CH]1CCOc2cc3cnccc3nc21 + hydrogen atom, [H] | 86.9 |

### CC(=O)Nc1ccc2cccc(CO)c2c1

| bond | radicals formed | enthalpy of homolysis (kcal/mol) |
| --- | --- | --- |
| C-C | methyl radical, [CH3] + O=[C]Nc1ccc2cccc(CO)c2c1 | 87.9 |
| C-N | acetyl radical, C[C]=O + [NH]c1ccc2cccc(CO)c2c1 | 81.7 |
| C-N | CC([NH])=O + OCc1cccc2cc[c]cc12 | 110.1 |
| C-C | CC(=O)Nc1ccc2ccc[c]c2c1 + [CH2]O | 99.9 |
| C-O | [CH2]c1cccc2ccc(NC(C)=O)cc12 + hydroxyl radical, [OH] | 80.2 |
| C-H | [CH2]C(=O)Nc1ccc2cccc(CO)c2c1 + hydrogen atom, [H] | 97.9 |
| N-H | CC(=O)[N]c1ccc2cccc(CO)c2c1 + hydrogen atom, [H] | 95.5 |
| C-H | CC(=O)Nc1[c]cc2cccc(CO)c2c1 + hydrogen atom, [H] | 113.4 |
| C-H | CC(=O)Nc1c[c]c2cccc(CO)c2c1 + hydrogen atom, [H] | 113.0 |
| C-H | CC(=O)Nc1ccc2[c]ccc(CO)c2c1 + hydrogen atom, [H] | 113.2 |
| C-H | CC(=O)Nc1ccc2c[c]cc(CO)c2c1 + hydrogen atom, [H] | 113.0 |
| C-H | CC(=O)Nc1ccc2cc[c]c(CO)c2c1 + hydrogen atom, [H] | 112.6 |
| C-H | CC(=O)Nc1ccc2cccc([CH]O)c2c1 + hydrogen atom, [H] | 84.1 |
| O-H | CC(=O)Nc1ccc2cccc(C[O])c2c1 + hydrogen atom, [H] | 106.3 |
| C-H | CC(=O)Nc1[c]c2c(CO)cccc2cc1 + hydrogen atom, [H] | 110.1 |